Reaction enthalpies from bond strengths (computed, gas phase, 298.15 K, bond dissociation enthalpies in kJ/mol, machine-learned potential, ±2 kJ/mol):

CC(=O)C1CS1 + chloromethane, CCl → methane, C + CC(=O)C1SC1Cl
Broken: H-C in CC(=O)C1CS1 422.1, C-Cl in chloromethane, CCl 349.7
Formed: H-C in methane, C 438.0, C-Cl in CC(=O)C1SC1Cl 342.1
ΔH = 771.8 - 780.1 = -8.3 kJ/mol

Cc1cscc1C(C)C + bromine, BrBr → bromomethane, CBr + CC(C)c1cscc1Br
Broken: C-C in Cc1cscc1C(C)C 437.6, Br-Br in bromine, BrBr 192.5
Formed: C-Br in bromomethane, CBr 293.5, C-Br in CC(C)c1cscc1Br 347.0
ΔH = 630.1 - 640.5 = -10.4 kJ/mol

C=Cc1cccc(C(=O)OCCO)c1 + hydrogen peroxide, OO → O=C(O)OCCO + C=Cc1cccc(O)c1
Broken: C-C in C=Cc1cccc(C(=O)OCCO)c1 451.6, O-O in hydrogen peroxide, OO 209.5
Formed: C-O in O=C(O)OCCO 468.7, C-O in C=Cc1cccc(O)c1 466.1
ΔH = 661.1 - 934.8 = -273.7 kJ/mol